# Isomers, calculated (isolated molecules, 298.15 K)

## C15H13Br (±0.03 eV)

| isomer | ΔH relative to the lowest isomer listed (eV) |
| --- | --- |
| Brc1cccc(/C=C/Cc2ccccc2)c1 | 0.208 |
| BrC/C=C/c1cccc(-c2ccccc2)c1 | 0.039 |
| Cc1ccc(/C=C/c2cccc(Br)c2)cc1 | 0.000 |
| Cc1ccc(-c2cccc(/C=C/Br)c2)cc1 | 0.053 |

## C9H14O3 (±0.02 eV)

| isomer | ΔH relative to the lowest isomer listed (eV) |
| --- | --- |
| C=CC[C@@H](CC=O)CCC(=O)O | 0.184 |
| C=C(C)COC(=O)OCC1CC1 | 1.059 |
| CC#CCOCOCCC(C)=O | 2.377 |
| C#C[C@@H](CCC(=O)OC)COC | 1.984 |
| C=C(C)[C@@H](CC=O)CCC(=O)O | 0.000 |
| C=C(C)COC(=O)OCC(=C)C | 0.707 |
| C=CCCOC(=O)OCC(=C)C | 0.796 |
| C#CC[C@@H](CCOC(C)=O)OC | 1.800 |
| OCCC[C@@H](CO)c1ccco1 | 0.902 |
| C#CCC[C@@H](CCO)OC(C)=O | 1.387 |
| C#CCOC(=O)OCC(C)(C)C | 1.340 |
| O=C(OCC1CC1)OCC1CC1 | 1.415 |

## C10H17NO3S (±0.011 eV)

| isomer | ΔH relative to the lowest isomer listed (eV) |
| --- | --- |
| CC(=O)N[C@@H]1C[C@H](OC(C)=O)CC[C@H]1S | 0.041 |
| CC(=O)N[C@@H]1C[C@@H](OC(C)=O)CC[C@@H]1S | 0.000 |
| CC(=O)N[C@@H]1C[C@@H](OC(C)=O)CC[C@H]1S | 0.029 |
| CC(=O)N[C@@H]1C[C@H](OC(C)=O)CC[C@@H]1S | 0.029 |